Computed deprotonation enthalpies (isolated molecules, 298.15 K, ±0.02 eV)

SCc1ccncc1:

ion formed	atom	deprotonation enthalpy (eV)
[S-]Cc1ccncc1	S	14.936

[SiH3]CS:

ion formed	atom	deprotonation enthalpy (eV)
[SiH3]C[S-]	S	15.098

C#CCCS(N)(=O)=O:

ion formed	atom	deprotonation enthalpy (eV)
C#CCCS([NH-])(=O)=O	N	14.792
[C-]#CCCS(N)(=O)=O	C	15.623
C#CC[CH-]S(N)(=O)=O	C	15.835

C#CCS(N)(=O)=O:

ion formed	atom	deprotonation enthalpy (eV)
C#CCS([NH-])(=O)=O	N	14.769
C#C[CH-]S(N)(=O)=O	C	15.185
[C-]#CCS(N)(=O)=O	C	15.605